Bond lengths and angles of NCC/C([SiH3])=N/O (calculated, isolated molecules, atoms numbered as in the SMILES, hydrogens last):

{"bond": "N1-C2", "length_angstrom": 1.455}
{"bond": "C2-C3", "length_angstrom": 1.536}
{"bond": "C3-C4", "length_angstrom": 1.501}
{"bond": "C4-Si5", "length_angstrom": 1.889}
{"bond": "C4=N6", "length_angstrom": 1.282}
{"bond": "N6-O7", "length_angstrom": 1.410}
{"bond": "N1-H8", "length_angstrom": 1.012}
{"bond": "N1-H9", "length_angstrom": 1.012}
{"bond": "C2-H10", "length_angstrom": 1.092}
{"bond": "C2-H11", "length_angstrom": 1.090}
{"bond": "C3-H12", "length_angstrom": 1.093}
{"bond": "C3-H13", "length_angstrom": 1.091}
{"bond": "Si5-H14", "length_angstrom": 1.477}
{"bond": "Si5-H15", "length_angstrom": 1.473}
{"bond": "Si5-H16", "length_angstrom": 1.471}
{"bond": "O7-H17", "length_angstrom": 0.960}

{"angle": "N1-C2-C3", "value_degrees": 115.4}
{"angle": "C2-C3-C4", "value_degrees": 111.3}
{"angle": "C3-C4-Si5", "value_degrees": 122.2}
{"angle": "C3-C4-N6", "value_degrees": 116.3}
{"angle": "Si5-C4-N6", "value_degrees": 121.5}
{"angle": "C4-N6-O7", "value_degrees": 110.3}